Bonds broken and formed (calculated, isolated molecules, 298.15 K, bond dissociation enthalpies in kcal/mol, ±0.6 kcal/mol)

CC(=O)OCNC(=O)NCOC(C)=O + F → CF + CC(=O)OCNC(=O)NCOC=O; broken C-C in CC(=O)OCNC(=O)NCOC(C)=O 95.0, F-H in F 136.3; formed C-F in CF 110.3, C-H in CC(=O)OCNC(=O)NCOC=O 96.7; ΔH 231.3 - 207.0 = 24.3 kcal/mol